## Tautomeric equilibria, computed (isolated molecules, 298.15 K, machine-learned potential, ±0.4 kcal/mol)

| tautomer A | tautomer B | ΔH (A to B) (kcal/mol) | ΔG (A to B) (kcal/mol) | B at equilibrium (%) |
| --- | --- | --- | --- | --- |
| NC(=O)C(=O)C=CCO | N=C(O)C(=O)C=CCO | 10.8 | 11.3 | <1 |